Computed deprotonation enthalpies (isolated molecules, 298.15 K, ±1.8 kJ/mol):

O=C1CCC1C1CCC1:

ion formed: atom; deprotonation enthalpy (kJ/mol)
- O=C1CC[C-]1C1CCC1: C; 1518
- O=C1[CH-]CC1C1CCC1: C; 1520

O=C1CCC1CO:

- O=C1[CH-]CC1CO: C; 1490
- O=C1CC[C-]1CO: C; 1500
- O=C1CCC1C[O-]: O; 1531

O=C1CCC1Cl:

- O=C1CC[C-]1Cl: C; 1481
- O=C1[CH-]CC1Cl: C; 1483

O=C1CCC1F:

- O=C1[CH-]CC1F: C; 1494
- O=C1CC[C-]1F: C; 1509